## Bond lengths and angles (calculated, isolated molecules, atoms numbered as in the SMILES, hydrogens last)

### CC[C@@H]1NCC[C@@H]2CC[C@](S)([C@@H](C)c3ccccc3)C[C@H]2O1

bond	length (Å)
C1-C2	1.520
C2-C3	1.517
C3-N4	1.438
N4-C5	1.456
C5-C6	1.530
C6-C7	1.525
C7-C8	1.529
C8-C9	1.527
C9-C10	1.538
C10-S11	1.832
C10-C12	1.561
C12-C13	1.528
C12-C14	1.515
C14:C15	1.397
C15:C16	1.391
C16:C17	1.390
C17:C18	1.390
C18:C19	1.391
C10-C20	1.536
C20-C21	1.527
C21-O22	1.422
O22-C3	1.428
C21-C7	1.524
C19:C14	1.397
C1-H23	1.091
C1-H24	1.088
C1-H25	1.089
C2-H26	1.089
C2-H27	1.093
C3-H28	1.095
N4-H29	1.013
C5-H30	1.090
C5-H31	1.094
C6-H32	1.094
C6-H33	1.094
C7-H34	1.097
C8-H35	1.092
C8-H36	1.094
C9-H37	1.089
C9-H38	1.094
S11-H39	1.339
C12-H40	1.093
C13-H41	1.089
C13-H42	1.089
C13-H43	1.089
C15-H44	1.081
C16-H45	1.081
C17-H46	1.081
C18-H47	1.081
C19-H48	1.083
C20-H49	1.090
C20-H50	1.093
C21-H51	1.094

angle	value (degrees)
C1-C2-C3	112.8
C2-C3-N4	110.1
C2-C3-O22	106.0
N4-C3-O22	113.0
C3-N4-C5	116.6
N4-C5-C6	117.3
C5-C6-C7	112.2
C6-C7-C8	113.8
C6-C7-C21	112.3
C8-C7-C21	107.6
C7-C8-C9	110.7
C8-C9-C10	112.6
C9-C10-S11	104.5
C9-C10-C12	111.5

### CC[C@@H]1NCC[C@@H]2NCCC[C@]12C

bond	length (Å)
C1-C2	1.522
C2-C3	1.526
C3-N4	1.459
N4-C5	1.455
C5-C6	1.522
C6-C7	1.531
C7-N8	1.466
N8-C9	1.460
C9-C10	1.519
C10-C11	1.527
C11-C12	1.535
C12-C13	1.533
C12-C3	1.553
C12-C7	1.546
C1-H14	1.091
C1-H15	1.087
C1-H16	1.089
C2-H17	1.094
C2-H18	1.090
C3-H19	1.098
N4-H20	1.014
C5-H21	1.094
C5-H22	1.090
C6-H23	1.092
C6-H24	1.094
C7-H25	1.097
N8-H26	1.011
C9-H27	1.090
C9-H28	1.099
C10-H29	1.091
C10-H30	1.091
C11-H31	1.091
C11-H32	1.095
C13-H33	1.090
C13-H34	1.092
C13-H35	1.087

angle	value (degrees)
C1-C2-C3	112.5
C2-C3-N4	108.5
C2-C3-C12	113.7
N4-C3-C12	115.1
C3-N4-C5	112.2
N4-C5-C6	112.6
C5-C6-C7	110.9
C6-C7-N8	113.7
C6-C7-C12	112.9
N8-C7-C12	109.5
C7-N8-C9	113.9
N8-C9-C10	109.2
C9-C10-C11	110.7
C10-C11-C12	112.1